Geometry, calculated (gas phase, Å, at the energy minimum):

18
C4H10N2OS
C 0.262 0.958 0.958
N -2.078 1.558 1.200
H -0.784 -2.212 -1.178
N 1.706 -1.202 0.438
H 0.001 -1.136 -2.312
C 0.711 -0.976 -0.308
H 0.205 0.378 1.878
H -2.343 0.945 0.441
H 1.281 1.322 0.833
O -0.072 0.107 -0.149
H -2.754 2.308 1.222
S 1.206 -3.192 -1.950
H 2.149 -2.070 0.149
H -0.644 2.639 0.018
C 0.180 -1.793 -1.464
C -0.739 2.082 0.957
H 2.189 -2.473 -2.504
H -0.479 2.760 1.770
SMILES: N=C(CS)OCCN